Computed vibrations (isolated molecules, harmonic)

C#C[C@@H]1CCC[C@@H](C(=O)O)C1, C9H12O2

Frequencies (harmonic, cm-1): 32, 78, 114, 160, 189, 247, 286, 317, 360, 392, 466, 496, 554, 596, 629, 645, 648, 685, 742, 790, 818, 872, 894, 927, 942, 981, 1035, 1058, 1079, 1115, 1136, 1165, 1173, 1213, 1257, 1287, 1302, 1326, 1336, 1351, 1374, 1381, 1385, 1399, 1431, 1486, 1490, 1496, 1509, 1811, 2166, 3021, 3032, 3040, 3048, 3052, 3060, 3088, 3094, 3099, 3108, 3462, 3772
Zero-point energy: 5.300 eV
Entropy at 298.15 K (vibrations below 60 cm^-1 counted as 60): 419.6 J/(mol K)
Rotational constants (GHz): 1.811, 0.738, 0.676

C#C[C@@H]1CCC[C@H](C(=O)O)C1, C9H12O2

Frequencies (harmonic, cm-1): 31, 99, 115, 122, 197, 244, 284, 320, 357, 403, 476, 494, 504, 524, 603, 647, 648, 650, 752, 803, 843, 884, 899, 927, 957, 980, 1058, 1066, 1089, 1120, 1137, 1144, 1186, 1232, 1268, 1287, 1300, 1314, 1333, 1347, 1370, 1375, 1384, 1399, 1427, 1490, 1492, 1497, 1510, 1814, 2171, 3013, 3022, 3029, 3037, 3042, 3049, 3085, 3093, 3099, 3109, 3464, 3772
Zero-point energy: 5.293 eV
Entropy at 298.15 K (vibrations below 60 cm^-1 counted as 60): 421.5 J/(mol K)
Rotational constants (GHz): 1.804, 0.706, 0.551

C#Cc1ccc2c(N(C)C)c[nH]c2c1, C12H12N2

Frequencies (harmonic, cm-1): 61, 84, 114, 144, 176, 221, 227, 245, 286, 303, 314, 373, 410, 432, 433, 488, 511, 532, 593, 606, 634, 649, 653, 659, 764, 767, 777, 806, 830, 875, 946, 960, 968, 1074, 1086, 1108, 1124, 1156, 1162, 1185, 1222, 1246, 1273, 1307, 1332, 1365, 1372, 1440, 1443, 1471, 1490, 1496, 1504, 1508, 1522, 1534, 1596, 1618, 1670, 2161, 2947, 2966, 3081, 3087, 3130, 3150, 3192, 3196, 3209, 3270, 3463, 3701
Zero-point energy: 5.747 eV
Entropy at 298.15 K (vibrations below 60 cm^-1 counted as 60): 459.4 J/(mol K)
Rotational constants (GHz): 1.901, 0.391, 0.333